Geometry and vibrations, computed (isolated molecules, Å, at the energy minimum)

NC/C=C\C=N/B(O)O, C4H9BN2O2:

Vibrational wavenumbers, cm⁻¹: 33, 47, 58, 88, 194, 205, 260, 316, 417, 432, 453, 508, 561, 571, 631, 720, 775, 802, 847, 911, 975, 1007, 1014, 1019, 1036, 1088, 1155, 1182, 1265, 1320, 1353, 1387, 1418, 1431, 1472, 1511, 1660, 1684, 1729, 3028, 3064, 3092, 3153, 3173, 3508, 3596, 3868, 3889
Zero-point energy: 382 kJ/mol
Entropy at 298.15 K (vibrations below 60 cm^-1 counted as 60): 422.5 J/(mol K)
Rotational constants (GHz): 4.576, 0.585, 0.572

18
NC/C=C\C=N/B(O)O C4H9BN2O2
N -3.4585 -0.1491 -0.0953
C -2.3177 0.6929 0.2667
C -1.2259 0.4858 -0.7350
C 0.0633 0.2009 -0.4959
C 0.6694 0.0274 0.8260
N 1.8946 -0.2331 1.0399
B 2.9517 -0.3713 0.0705
O 3.4881 0.7363 -0.5145
O 3.4926 -1.5968 -0.2168
H -4.2516 0.0590 0.4954
H -3.2299 -1.1236 0.0489
H -2.6466 1.7320 0.1996
H -1.9590 0.5368 1.2860
H -1.5510 0.5743 -1.7650
H 0.7363 0.0911 -1.3388
H 0.0100 0.1239 1.6879
H 4.2538 0.5122 -1.0463
H 3.0803 -2.2987 0.2870

NC/C=C/C=N/C(=O)O, C5H8N2O2:

Vibrational wavenumbers, cm⁻¹: 31, 77, 93, 134, 197, 235, 258, 332, 344, 411, 564, 620, 628, 704, 764, 814, 859, 919, 969, 1001, 1012, 1054, 1129, 1161, 1194, 1226, 1266, 1326, 1332, 1353, 1396, 1433, 1494, 1653, 1666, 1700, 1838, 2976, 3050, 3080, 3151, 3209, 3513, 3603, 3793
Zero-point energy: 356 kJ/mol
Entropy at 298.15 K (vibrations below 60 cm^-1 counted as 60): 406.5 J/(mol K)
Rotational constants (GHz): 6.131, 0.546, 0.504

17
NC/C=C/C=N/C(=O)O C5H8N2O2
N -2.1200 1.6972 1.2915
C -0.9143 1.3960 2.0467
C 0.0377 0.5397 1.2781
C -0.1291 0.1521 0.0064
C 0.8521 -0.6889 -0.6407
N 0.7071 -1.0692 -1.8571
C 1.7677 -1.8970 -2.3386
O 2.7269 -2.2775 -1.7300
O 1.5581 -2.2223 -3.6193
H -2.6798 2.3792 1.7825
H -2.6891 0.8672 1.1897
H -0.4113 2.3377 2.2798
H -1.1007 0.9082 3.0120
H 0.9227 0.2130 1.8148
H -0.9883 0.4662 -0.5688
H 1.7299 -1.0015 -0.0712
H 0.7304 -1.8003 -3.8758

NC/C=C\C=N/C(=O)O, C5H8N2O2:

Vibrational wavenumbers, cm⁻¹: 32, 48, 60, 120, 203, 220, 275, 338, 451, 467, 558, 588, 652, 655, 787, 846, 852, 885, 914, 974, 1017, 1018, 1092, 1158, 1185, 1189, 1273, 1323, 1367, 1390, 1422, 1464, 1511, 1660, 1671, 1706, 1802, 3028, 3066, 3156, 3164, 3183, 3508, 3597, 3787
Zero-point energy: 357 kJ/mol
Entropy at 298.15 K (vibrations below 60 cm^-1 counted as 60): 410.4 J/(mol K)
Rotational constants (GHz): 4.825, 0.629, 0.621

17
NC/C=C\C=N/C(=O)O C5H8N2O2
N 0.2173 -2.8092 -1.5320
C -0.3412 -1.4596 -1.6007
C 0.6465 -0.4993 -1.0185
C 0.4333 0.4271 -0.0715
C -0.8447 0.6626 0.5876
N -1.0784 1.5444 1.4822
C -0.0758 2.4408 1.8519
O 0.2446 3.4223 1.2350
O 0.4306 2.1134 3.0540
H -0.3721 -3.4611 -2.0310
H 0.2580 -3.1214 -0.5709
H -0.4684 -1.2118 -2.6565
H -1.3223 -1.3609 -1.1312
H 1.6469 -0.5968 -1.4235
H 1.2583 1.0588 0.2334
H -1.6855 0.0345 0.3150
H 1.0530 2.8159 3.2767

NC/C=C\C=N\C(=O)O, C5H8N2O2:

Vibrational wavenumbers, cm⁻¹: 26, 46, 109, 141, 160, 252, 278, 314, 395, 472, 518, 616, 654, 685, 764, 814, 847, 908, 956, 1017, 1027, 1049, 1093, 1162, 1191, 1218, 1261, 1319, 1352, 1369, 1408, 1455, 1513, 1645, 1663, 1692, 1838, 3031, 3069, 3113, 3168, 3193, 3510, 3599, 3793
Zero-point energy: 357 kJ/mol
Entropy at 298.15 K (vibrations below 60 cm^-1 counted as 60): 406.8 J/(mol K)
Rotational constants (GHz): 4.475, 0.620, 0.560

17
NC/C=C\C=N\C(=O)O C5H8N2O2
N 0.0573 -2.7762 1.5134
C -0.6290 -1.4943 1.3586
C 0.3501 -0.3944 1.6196
C 0.6623 0.6325 0.8118
C 0.0897 0.8477 -0.4998
N 0.4335 1.8669 -1.2002
C -0.2066 1.9298 -2.4781
O -1.0045 1.1574 -2.9273
O 0.2066 3.0055 -3.1550
H -0.6057 -3.5378 1.4794
H 0.7098 -2.9162 0.7537
H -1.4028 -1.4433 2.1271
H -1.1276 -1.3684 0.3955
H 0.8649 -0.4758 2.5696
H 1.3947 1.3636 1.1268
H -0.6324 0.1409 -0.9060
H 0.8395 3.4621 -2.5892